Computed proton affinities (gas phase, 298.15 K, ±0.6 kcal/mol):

COC(=O)c1cnc(C(C)C)nc1:

ion formed                  atom  proton affinity (kcal/mol)
COC(=O)c1cnc(C(C)C)[nH+]c1  N     218.8
COC(=[OH+])c1cnc(C(C)C)nc1  O     195.3

COC(=O)c1cnc(C(F)(F)F)nc1:

ion formed                     atom  proton affinity (kcal/mol)
COC(=O)c1cnc(C(F)(F)F)[nH+]c1  N     203.4
COC(=[OH+])c1cnc(C(F)(F)F)nc1  O     184.3
C[OH+]C(=O)c1cnc(C(F)(F)F)nc1  O     164.2

COC(=O)c1cnc(C(N)=O)nc1:

ion formed                   atom  proton affinity (kcal/mol)
COC(=O)c1cnc(C(N)=O)[nH+]c1  N     219.2
COC(=O)c1cnc(C(N)=[OH+])nc1  O     218.2
COC(=[OH+])c1cnc(C(N)=O)nc1  O     188.5
C[OH+]C(=O)c1cnc(C(N)=O)nc1  O     168.3